# Tautomers, computed (isolated molecules, 298.15 K, ±0.4 kcal/mol)

tautomer A	tautomer B	ΔH (A to B) (kcal/mol)	ΔG (A to B) (kcal/mol)	B at equilibrium (%)
OC(O)=C(O)OCF	O=C(OCF)C(O)O	-25.0	-25.1	>99
O=C(O)C(O)OCF	O=C(OCF)C(O)O	3.5	3.1	<1
O=C(OCF)C(O)=[N+]([O-])O	O=C(OCF)C(O)[N+](=O)[O-]	-6.4	-7.5	>99
O=[N+]([O-])C(O)=C(O)OCF	O=C(OCF)C(O)[N+](=O)[O-]	-16.4	-17.3	>99
O=C(C(O)OCF)[N+](=O)[O-]	O=C(OCF)C(O)[N+](=O)[O-]	-16.1	-15.9	>99
OCOC(O)=C(O)C(F)(F)F	O=C(OCO)C(O)C(F)(F)F	-26.0	-25.6	>99
O=C(C(O)OCO)C(F)(F)F	O=C(OCO)C(O)C(F)(F)F	-21.0	-20.4	>99
OCOC(O)=C(O)CO	O=C(OCO)C(O)CO	-26.4	-26.6	>99
OC=C(O)C(O)OCO	O=C(OCO)C(O)CO	-24.0	-23.6	>99
O=C(CO)C(O)OCO	O=C(OCO)C(O)CO	-14.6	-13.9	>99
O=CC(O)C(O)OCO	O=C(OCO)C(O)CO	-15.2	-15.5	>99